Enthalpies of homolysis, computed (gas phase, 298.15 K, ±0.6 kcal/mol)

CC(C)CCc1cccc(Cc2ccccc2)c1:

bond,radicals formed,enthalpy of homolysis (kcal/mol)
C-C,[CH2]C(C)C + [CH2]c1cccc(Cc2ccccc2)c1,78.2
C-H,CC(C)CCc1cccc([CH]c2ccccc2)c1 + hydrogen atom ([H]),83.8
C-C,methyl radical ([CH3]) + C[CH]CCc1cccc(Cc2ccccc2)c1,88.4
C-H,CC(C)C[CH]c1cccc(Cc2ccccc2)c1 + hydrogen atom ([H]),88.9
C-C,isopropyl radical (C[CH]C) + [CH2]Cc1cccc(Cc2ccccc2)c1,89.0
C-C,[CH2]c1cccc(CCC(C)C)c1 + phenyl radical ([c]1ccccc1),91.4
C-C,CC(C)CCc1c[c]ccc1 + benzyl radical ([CH2]c1ccccc1),91.5
C-H,C[C](C)CCc1cccc(Cc2ccccc2)c1 + hydrogen atom ([H]),96.3
C-H,CC(C)[CH]Cc1cccc(Cc2ccccc2)c1 + hydrogen atom ([H]),99.4
C-H,[CH2]C(C)CCc1cccc(Cc2ccccc2)c1 + hydrogen atom ([H]),101.1
C-C,[CH2]CC(C)C + [c]1cccc(Cc2ccccc2)c1,103.8
C-H,CC(C)CCc1[c]c(Cc2ccccc2)ccc1 + hydrogen atom ([H]),112.1
C-H,CC(C)CCc1c[c]cc(Cc2ccccc2)c1 + hydrogen atom ([H]),112.3
C-H,CC(C)CCc1cccc(Cc2c[c]ccc2)c1 + hydrogen atom ([H]),112.4
C-H,CC(C)CCc1[c]ccc(Cc2ccccc2)c1 + hydrogen atom ([H]),112.7
C-H,CC(C)CCc1cc[c]c(Cc2ccccc2)c1 + hydrogen atom ([H]),112.8
C-H,CC(C)CCc1cccc(Cc2[c]cccc2)c1 + hydrogen atom ([H]),112.8
C-H,CC(C)CCc1cccc(Cc2cc[c]cc2)c1 + hydrogen atom ([H]),112.9

CC(C)CCc1cccc(N(C)C)c1:

bond,radicals formed,enthalpy of homolysis (kcal/mol)
C-N,C[N]c1cccc(CCC(C)C)c1 + methyl radical ([CH3]),69.4
C-C,[CH2]C(C)C + [CH2]c1cccc(N(C)C)c1,77.6
C-H,CC(C)C[CH]c1cccc(N(C)C)c1 + hydrogen atom ([H]),87.9
C-C,isopropyl radical (C[CH]C) + [CH2]Cc1cccc(N(C)C)c1,88.1
C-C,methyl radical ([CH3]) + C[CH]CCc1cccc(N(C)C)c1,88.3
C-H,[CH2]N(C)c1cccc(CCC(C)C)c1 + hydrogen atom ([H]),90.3
C-N,CC(C)CCc1c[c]ccc1 + C[N]C,94.2
C-H,C[C](C)CCc1cccc(N(C)C)c1 + hydrogen atom ([H]),96.0
C-H,CC(C)[CH]Cc1cccc(N(C)C)c1 + hydrogen atom ([H]),99.2
C-H,[CH2]C(C)CCc1cccc(N(C)C)c1 + hydrogen atom ([H]),101.6
C-C,[CH2]CC(C)C + CN(C)c1c[c]ccc1,102.5
C-H,CC(C)CCc1[c]c(N(C)C)ccc1 + hydrogen atom ([H]),110.8
C-H,CC(C)CCc1cc[c]c(N(C)C)c1 + hydrogen atom ([H]),111.4
C-H,CC(C)CCc1c[c]cc(N(C)C)c1 + hydrogen atom ([H]),112.0
C-H,CC(C)CCc1[c]ccc(N(C)C)c1 + hydrogen atom ([H]),113.4

CC(C)CCc1cccc(N)c1:

bond,radicals formed,enthalpy of homolysis (kcal/mol)
C-C,[CH2]C(C)C + [CH2]c1cccc(N)c1,77.4
C-H,CC(C)C[CH]c1cccc(N)c1 + hydrogen atom ([H]),87.6
C-C,isopropyl radical (C[CH]C) + [CH2]Cc1cccc(N)c1,88.0
C-C,methyl radical ([CH3]) + C[CH]CCc1cccc(N)c1,88.3
N-H,CC(C)CCc1cccc([NH])c1 + hydrogen atom ([H]),90.6
C-H,C[C](C)CCc1cccc(N)c1 + hydrogen atom ([H]),96.2
C-H,CC(C)[CH]Cc1cccc(N)c1 + hydrogen atom ([H]),99.4
C-H,[CH2]C(C)CCc1cccc(N)c1 + hydrogen atom ([H]),101.7
C-C,[CH2]CC(C)C + Nc1c[c]ccc1,102.7
C-N,CC(C)CCc1c[c]ccc1 + amino radical ([NH2]),103.9
C-H,CC(C)CCc1c[c]cc(N)c1 + hydrogen atom ([H]),112.3
C-H,CC(C)CCc1[c]c(N)ccc1 + hydrogen atom ([H]),112.9
C-H,CC(C)CCc1[c]ccc(N)c1 + hydrogen atom ([H]),113.4
C-H,CC(C)CCc1cc[c]c(N)c1 + hydrogen atom ([H]),113.5

CC(C)CCc1cccc(S(C)(=O)=O)c1:

bond,radicals formed,enthalpy of homolysis (kcal/mol)
C-S,CC(C)CCc1cccc([S](=O)=O)c1 + methyl radical ([CH3]),71.7
C-C,[CH2]C(C)C + [CH2]c1cccc(S(C)(=O)=O)c1,78.0
C-S,CC(C)CCc1c[c]ccc1 + C[S](=O)=O,83.4
C-H,CC(C)C[CH]c1cccc(S(C)(=O)=O)c1 + hydrogen atom ([H]),87.9
C-C,isopropyl radical (C[CH]C) + [CH2]Cc1cccc(S(C)(=O)=O)c1,88.3
C-C,methyl radical ([CH3]) + C[CH]CCc1cccc(S(C)(=O)=O)c1,88.4
C-H,C[C](C)CCc1cccc(S(C)(=O)=O)c1 + hydrogen atom ([H]),96.2
C-H,CC(C)[CH]Cc1cccc(S(C)(=O)=O)c1 + hydrogen atom ([H]),99.7
C-H,[CH2]C(C)CCc1cccc(S(C)(=O)=O)c1 + hydrogen atom ([H]),101.8
C-C,[CH2]CC(C)C + CS(=O)(=O)c1c[c]ccc1,104.0
C-H,[CH2]S(=O)(=O)c1cccc(CCC(C)C)c1 + hydrogen atom ([H]),104.4
C-H,CC(C)CCc1[c]ccc(S(C)(=O)=O)c1 + hydrogen atom ([H]),112.7
C-H,CC(C)CCc1c[c]cc(S(C)(=O)=O)c1 + hydrogen atom ([H]),112.9
C-H,CC(C)CCc1[c]c(S(C)(=O)=O)ccc1 + hydrogen atom ([H]),114.0
C-H,CC(C)CCc1cc[c]c(S(C)(=O)=O)c1 + hydrogen atom ([H]),114.7

CC(C)CCc1cccc(S)c1:

bond,radicals formed,enthalpy of homolysis (kcal/mol)
C-C,[CH2]C(C)C + [CH2]c1cccc(S)c1,77.5
S-H,CC(C)CCc1cccc([S])c1 + hydrogen atom ([H]),80.2
C-S,CC(C)CCc1c[c]ccc1 + sulfanyl radical ([SH]),87.7
C-H,CC(C)C[CH]c1cccc(S)c1 + hydrogen atom ([H]),87.7
C-C,isopropyl radical (C[CH]C) + [CH2]Cc1cccc(S)c1,88.1
C-C,methyl radical ([CH3]) + C[CH]CCc1cccc(S)c1,88.3
C-H,C[C](C)CCc1cccc(S)c1 + hydrogen atom ([H]),96.3
C-H,CC(C)[CH]Cc1cccc(S)c1 + hydrogen atom ([H]),99.6
C-H,[CH2]C(C)CCc1cccc(S)c1 + hydrogen atom ([H]),101.5
C-C,[CH2]CC(C)C + Sc1c[c]ccc1,103.0
C-H,CC(C)CCc1c[c]cc(S)c1 + hydrogen atom ([H]),112.4
C-H,CC(C)CCc1[c]c(S)ccc1 + hydrogen atom ([H]),112.5
C-H,CC(C)CCc1cc[c]c(S)c1 + hydrogen atom ([H]),113.1
C-H,CC(C)CCc1[c]ccc(S)c1 + hydrogen atom ([H]),113.1

CC(C)CCc1cccc([N+](=O)[O-])c1:

bond,radicals formed,enthalpy of homolysis (kcal/mol)
C-N,CC(C)CCc1c[c]ccc1 + O=[N+][O-],73.9
C-C,[CH2]C(C)C + [CH2]c1cccc([N+](=O)[O-])c1,78.0
C-H,CC(C)C[CH]c1cccc([N+](=O)[O-])c1 + hydrogen atom ([H]),87.5
C-C,isopropyl radical (C[CH]C) + [CH2]Cc1cccc([N+](=O)[O-])c1,88.2
C-C,methyl radical ([CH3]) + C[CH]CCc1cccc([N+](=O)[O-])c1,88.4
C-H,C[C](C)CCc1cccc([N+](=O)[O-])c1 + hydrogen atom ([H]),96.3
C-H,CC(C)[CH]Cc1cccc([N+](=O)[O-])c1 + hydrogen atom ([H]),99.4
C-H,[CH2]C(C)CCc1cccc([N+](=O)[O-])c1 + hydrogen atom ([H]),101.8
C-C,[CH2]CC(C)C + O=[N+]([O-])c1c[c]ccc1,104.2
C-H,CC(C)CCc1[c]ccc([N+](=O)[O-])c1 + hydrogen atom ([H]),113.0
C-H,CC(C)CCc1c[c]cc([N+](=O)[O-])c1 + hydrogen atom ([H]),113.2
C-H,CC(C)CCc1[c]c([N+](=O)[O-])ccc1 + hydrogen atom ([H]),115.1
C-H,CC(C)CCc1cc[c]c([N+](=O)[O-])c1 + hydrogen atom ([H]),115.8

CC(C)c1cccc(CCC#N)c1:

bond,radicals formed,enthalpy of homolysis (kcal/mol)
C-C,[CH2]c1cccc(C(C)C)c1 + [CH2]C#N,71.6
C-C,methyl radical ([CH3]) + C[CH]c1cccc(CCC#N)c1,76.7
C-H,C[C](C)c1cccc(CCC#N)c1 + hydrogen atom ([H]),86.8
C-H,CC(C)c1cccc([CH]CC#N)c1 + hydrogen atom ([H]),89.8
C-H,CC(C)c1cccc(C[CH]C#N)c1 + hydrogen atom ([H]),93.8
C-C,isopropyl radical (C[CH]C) + N#CCCc1c[c]ccc1,101.4
C-H,[CH2]C(C)c1cccc(CCC#N)c1 + hydrogen atom ([H]),101.6
C-C,CC(C)c1c[c]ccc1 + [CH2]CC#N,104.2
C-H,CC(C)c1[c]c(CCC#N)ccc1 + hydrogen atom ([H]),112.3
C-H,CC(C)c1c[c]cc(CCC#N)c1 + hydrogen atom ([H]),112.5
C-H,CC(C)c1[c]ccc(CCC#N)c1 + hydrogen atom ([H]),112.6
C-H,CC(C)c1cc[c]c(CCC#N)c1 + hydrogen atom ([H]),112.7
C-C,[CH2]Cc1cccc(C(C)C)c1 + [C]#N,121.9

CC(C)c1cccc(CCC(N)=O)c1:

bond,radicals formed,enthalpy of homolysis (kcal/mol)
C-C,[CH2]c1cccc(C(C)C)c1 + [CH2]C(N)=O,75.5
C-C,methyl radical ([CH3]) + C[CH]c1cccc(CCC(N)=O)c1,76.7
C-H,C[C](C)c1cccc(CCC(N)=O)c1 + hydrogen atom ([H]),87.0
C-C,[CH2]Cc1cccc(C(C)C)c1 + N[C]=O,89.0
C-H,CC(C)c1cccc([CH]CC(N)=O)c1 + hydrogen atom ([H]),89.4
C-H,CC(C)c1cccc(C[CH]C(N)=O)c1 + hydrogen atom ([H]),94.7
C-N,CC(C)c1cccc(CC[C]=O)c1 + amino radical ([NH2]),99.4
C-C,isopropyl radical (C[CH]C) + NC(=O)CCc1c[c]ccc1,101.1
C-H,[CH2]C(C)c1cccc(CCC(N)=O)c1 + hydrogen atom ([H]),102.1
C-C,CC(C)c1c[c]ccc1 + [CH2]CC(N)=O,104.0
C-H,CC(C)c1c[c]cc(CCC(N)=O)c1 + hydrogen atom ([H]),112.3
N-H,CC(C)c1cccc(CCC([NH])=O)c1 + hydrogen atom ([H]),112.4
C-H,CC(C)c1cc[c]c(CCC(N)=O)c1 + hydrogen atom ([H]),112.6
C-H,CC(C)c1[c]ccc(CCC(N)=O)c1 + hydrogen atom ([H]),112.7
C-H,CC(C)c1[c]c(CCC(N)=O)ccc1 + hydrogen atom ([H]),112.7